Vibrations, computed (gas phase, harmonic):

C[Si](C)(C)c1cnc2c(n1)[C@@H](/N=C\c1nn[nH]n1)C[C@@H]2C(N)=O, C13H18N8OSi

Harmonic vibrations (cm^-1): 15, 24, 31, 38, 49, 58, 78, 99, 115, 121, 146, 156, 169, 175, 182, 184, 201, 215, 230, 250, 261, 311, 315, 338, 393, 401, 442, 468, 494, 516, 540, 568, 583, 608, 622, 634, 645, 671, 681, 706, 709, 715, 724, 734, 761, 768, 773, 779, 808, 846, 865, 867, 870, 900, 928, 941, 954, 965, 1015, 1037, 1057, 1058, 1092, 1121, 1127, 1150, 1162, 1194, 1206, 1225, 1241, 1267, 1270, 1284, 1287, 1291, 1297, 1306, 1314, 1350, 1361, 1373, 1393, 1411, 1453, 1455, 1459, 1462, 1466, 1467, 1471, 1478, 1492, 1533, 1578, 1602, 1642, 1699, 1765, 3026, 3026, 3028, 3036, 3085, 3109, 3111, 3111, 3112, 3114, 3115, 3116, 3139, 3147, 3180, 3530, 3652, 3690
Zero-point energy: 836.7 kJ/mol
Entropy at 298.15 K (vibrations below 60 cm^-1 counted as 60): 671.3 J/(mol K)
Rotational constants (GHz): 0.314, 0.194, 0.133

COC(=O)COC(=O)/C(=N/O)c1nnc(OCF)nc1/C=N/O, C10H10FN5O7

Harmonic vibrations (cm^-1): 16, 35, 37, 44, 60, 71, 83, 94, 109, 136, 142, 152, 158, 166, 173, 209, 218, 245, 281, 291, 302, 324, 338, 355, 394, 424, 444, 456, 478, 485, 515, 573, 586, 610, 641, 674, 696, 701, 717, 735, 784, 808, 809, 836, 924, 946, 980, 991, 1019, 1030, 1061, 1069, 1086, 1112, 1131, 1151, 1178, 1186, 1218, 1227, 1269, 1282, 1288, 1309, 1328, 1358, 1408, 1415, 1422, 1434, 1468, 1478, 1484, 1499, 1506, 1508, 1528, 1563, 1585, 1679, 1687, 1790, 1808, 3072, 3092, 3110, 3152, 3158, 3161, 3185, 3191, 3687, 3828
Zero-point energy: 600.8 kJ/mol
Entropy at 298.15 K (vibrations below 60 cm^-1 counted as 60): 652.8 J/(mol K)
Rotational constants (GHz): 0.576, 0.123, 0.117

COC(=O)COC(=O)/C(=N/O)c1nnc(OCF)nc1/C=N\O, C10H10FN5O7

Harmonic vibrations (cm^-1): 20, 35, 40, 57, 68, 78, 90, 104, 106, 124, 133, 140, 149, 158, 168, 197, 220, 248, 273, 282, 290, 322, 348, 364, 400, 416, 444, 449, 488, 501, 509, 555, 584, 601, 622, 650, 688, 719, 723, 769, 795, 805, 827, 856, 887, 921, 965, 976, 999, 1021, 1035, 1061, 1103, 1118, 1137, 1154, 1168, 1186, 1218, 1230, 1267, 1277, 1288, 1305, 1311, 1331, 1332, 1404, 1419, 1424, 1429, 1470, 1484, 1489, 1499, 1508, 1542, 1560, 1586, 1674, 1679, 1803, 1814, 3072, 3082, 3094, 3154, 3154, 3158, 3191, 3215, 3784, 3825
Zero-point energy: 599.4 kJ/mol
Entropy at 298.15 K (vibrations below 60 cm^-1 counted as 60): 653.9 J/(mol K)
Rotational constants (GHz): 0.458, 0.135, 0.125

COC(=O)COC(=O)/C(=N\O)c1nnc(OCF)nc1/C=N\O, C10H10FN5O7

Harmonic vibrations (cm^-1): 16, 26, 38, 46, 67, 67, 88, 95, 100, 118, 137, 149, 163, 175, 187, 196, 226, 247, 278, 286, 308, 345, 364, 366, 408, 424, 444, 476, 498, 526, 542, 568, 579, 620, 644, 646, 661, 710, 721, 732, 799, 819, 840, 861, 880, 922, 940, 970, 995, 1011, 1032, 1060, 1084, 1106, 1123, 1142, 1177, 1186, 1218, 1227, 1272, 1286, 1304, 1315, 1326, 1347, 1365, 1394, 1419, 1425, 1456, 1466, 1485, 1486, 1499, 1508, 1527, 1566, 1582, 1675, 1679, 1791, 1806, 3073, 3094, 3109, 3154, 3160, 3184, 3192, 3211, 3726, 3820
Zero-point energy: 600.4 kJ/mol
Entropy at 298.15 K (vibrations below 60 cm^-1 counted as 60): 651.2 J/(mol K)
Rotational constants (GHz): 0.453, 0.135, 0.126

CN(C)C[C@@H](Cl)Br, C4H9BrClN

Harmonic vibrations (cm^-1): 22, 95, 140, 203, 244, 255, 265, 326, 403, 455, 469, 684, 738, 877, 991, 1055, 1070, 1100, 1125, 1177, 1193, 1222, 1300, 1314, 1330, 1409, 1446, 1470, 1488, 1495, 1504, 1511, 1518, 2937, 2940, 2947, 3083, 3088, 3094, 3129, 3132, 3158
Zero-point energy: 343.3 kJ/mol
Entropy at 298.15 K (vibrations below 60 cm^-1 counted as 60): 397.0 J/(mol K)
Rotational constants (GHz): 2.208, 0.740, 0.628

CN(C)c1ccccc1C1CC1, C11H15N

Harmonic vibrations (cm^-1): 41, 100, 112, 152, 183, 232, 261, 307, 316, 342, 376, 378, 498, 514, 540, 578, 585, 709, 758, 774, 781, 803, 843, 871, 921, 932, 953, 974, 989, 1048, 1056, 1076, 1078, 1090, 1110, 1123, 1159, 1179, 1182, 1187, 1204, 1210, 1229, 1241, 1318, 1327, 1352, 1407, 1444, 1470, 1475, 1489, 1493, 1503, 1509, 1514, 1530, 1542, 1624, 1649, 2957, 2966, 3078, 3079, 3131, 3138, 3145, 3152, 3178, 3187, 3189, 3202, 3212, 3227, 3244
Zero-point energy: 620.4 kJ/mol
Entropy at 298.15 K (vibrations below 60 cm^-1 counted as 60): 432.5 J/(mol K)
Rotational constants (GHz): 1.149, 0.925, 0.565